**Calculated conformers (gas phase, atoms numbered as in the SMILES, hydrogens last, ±0.4 kJ/mol)**

**COC(=O)CC(=O)COS(C)(=O)=O**

conformer  shape                                                                                     ΔE (kJ/mol)
1          C1-O2-C3-O4 1°; O2-C3-C5-C6 44°; C3-C5-C6-O7 -130°; C5-C6-C8-O9 21°; C6-C8-O9-S10 -145°   0.0
2          C1-O2-C3-O4 0°; O2-C3-C5-C6 177°; C3-C5-C6-O7 -130°; C5-C6-C8-O9 151°; C6-C8-O9-S10 -67°  3.5
3          C1-O2-C3-O4 6°; O2-C3-C5-C6 79°; C3-C5-C6-O7 94°; C5-C6-C8-O9 165°; C6-C8-O9-S10 -74°     6.1
4          C1-O2-C3-O4 3°; O2-C3-C5-C6 91°; C3-C5-C6-O7 -16°; C5-C6-C8-O9 171°; C6-C8-O9-S10 -76°    8.4

**COC(=O)CC(=O)CP(C)C**

conformer  shape                                                                                     ΔE (kJ/mol)
1          C1-O2-C3-O4 -4°; O2-C3-C5-C6 -95°; C3-C5-C6-O7 140°; C5-C6-C8-P9 91°; C6-C8-P9-C10 -179°  0.0
2          C1-O2-C3-O4 0°; O2-C3-C5-C6 -148°; C3-C5-C6-O7 109°; C5-C6-C8-P9 -78°; C6-C8-P9-C10 -75°  2.0
3          C1-O2-C3-O4 0°; O2-C3-C5-C6 -161°; C3-C5-C6-O7 112°; C5-C6-C8-P9 -77°; C6-C8-P9-C10 -75°  2.1
4          C1-O2-C3-O4 4°; O2-C3-C5-C6 80°; C3-C5-C6-O7 5°; C5-C6-C8-P9 80°; C6-C8-P9-C10 70°        3.5

**COC(=O)CC(=O)C[N+](=O)[O-]**

conformer  shape                                                                                      ΔE (kJ/mol)
1          C1-O2-C3-O4 1°; O2-C3-C5-C6 165°; C3-C5-C6-O7 121°; C5-C6-C8-N9 -43°; C6-C8-N9-O10 -106°   0.0
2          C1-O2-C3-O4 1°; O2-C3-C5-C6 -167°; C3-C5-C6-O7 113°; C5-C6-C8-N9 -78°; C6-C8-N9-O10 57°    4.0
3          C1-O2-C3-O4 -1°; O2-C3-C5-C6 146°; C3-C5-C6-O7 -129°; C5-C6-C8-N9 165°; C6-C8-N9-O10 -83°  4.9
4          C1-O2-C3-O4 0°; O2-C3-C5-C6 -172°; C3-C5-C6-O7 130°; C5-C6-C8-N9 -160°; C6-C8-N9-O10 81°   5.4

**COC(=O)CC(=O)C[SiH3]**

conformer  shape                                                                   ΔE (kJ/mol)
1          C1-O2-C3-O4 -1°; O2-C3-C5-C6 -102°; C3-C5-C6-O7 137°; C5-C6-C8-Si9 99°  0.0
2          C1-O2-C3-O4 0°; O2-C3-C5-C6 110°; C3-C5-C6-O7 -111°; C5-C6-C8-Si9 89°   1.2
3          C1-O2-C3-O4 0°; O2-C3-C5-C6 108°; C3-C5-C6-O7 -115°; C5-C6-C8-Si9 86°   1.2
4          C1-O2-C3-O4 -4°; O2-C3-C5-C6 -80°; C3-C5-C6-O7 -6°; C5-C6-C8-Si9 -92°   2.9

**COC(=O)CC(=O)C[Si](C)(C)C**

conformer  shape                                                                                       ΔE (kJ/mol)
1          C1-O2-C3-O4 1°; O2-C3-C5-C6 -107°; C3-C5-C6-O7 132°; C5-C6-C8-Si9 112°; C6-C8-Si9-C10 -55°  0.0
2          C1-O2-C3-O4 5°; O2-C3-C5-C6 74°; C3-C5-C6-O7 17°; C5-C6-C8-Si9 96°; C6-C8-Si9-C10 -57°      0.8
3          C1-O2-C3-O4 0°; O2-C3-C5-C6 85°; C3-C5-C6-O7 -146°; C5-C6-C8-Si9 90°; C6-C8-Si9-C10 66°     2.5
4          C1-O2-C3-O4 0°; O2-C3-C5-C6 -86°; C3-C5-C6-O7 134°; C5-C6-C8-Si9 -95°; C6-C8-Si9-C10 172°   2.5
5          C1-O2-C3-O4 0°; O2-C3-C5-C6 167°; C3-C5-C6-O7 -110°; C5-C6-C8-Si9 95°; C6-C8-Si9-C10 -175°  4.2

**COC(=O)CC(=O)Cc1ccc(C(F)(F)F)cc1**

conformer  shape                                                                                     ΔE (kJ/mol)
1          C1-O2-C3-O4 3°; O2-C3-C5-C6 84°; C3-C5-C6-O7 -136°; C5-C6-C8-C9 -87°; C6-C8-C9-C10 129°   0.0
2          C1-O2-C3-O4 1°; O2-C3-C5-C6 -164°; C3-C5-C6-O7 -132°; C5-C6-C8-C9 41°; C6-C8-C9-C10 70°   1.1
3          C1-O2-C3-O4 0°; O2-C3-C5-C6 178°; C3-C5-C6-O7 126°; C5-C6-C8-C9 -43°; C6-C8-C9-C10 106°   1.3
4          C1-O2-C3-O4 0°; O2-C3-C5-C6 -174°; C3-C5-C6-O7 121°; C5-C6-C8-C9 -43°; C6-C8-C9-C10 -74°  1.4
5          C1-O2-C3-O4 1°; O2-C3-C5-C6 -152°; C3-C5-C6-O7 118°; C5-C6-C8-C9 -49°; C6-C8-C9-C10 104°  1.5